Computed conformers of O=C(/C=C/[C@@H]1CO1)Cc1ccccc1 (gas phase, atoms numbered as in the SMILES, hydrogens last, ±0.4 kJ/mol):

conformer  shape                                                                    ΔE (kJ/mol)
1          O1-C2-C3-C4 0°; C3-C4-C5-C6 66°; O1-C2-C8-C9 112°; C2-C8-C9-C10 113°     0.00
2          O1-C2-C3-C4 4°; C3-C4-C5-C6 68°; O1-C2-C8-C9 112°; C2-C8-C9-C10 115°     0.10
3          O1-C2-C3-C4 2°; C3-C4-C5-C6 68°; O1-C2-C8-C9 117°; C2-C8-C9-C10 111°     0.13
4          O1-C2-C3-C4 -179°; C3-C4-C5-C6 68°; O1-C2-C8-C9 102°; C2-C8-C9-C10 127°  3.06